Computed conformers (gas phase, atoms numbered as in the SMILES, hydrogens last, ±0.4 kJ/mol)

CC#CCN(C=O)CO:

conformer	shape	energy above the lowest (kJ/mol)
1	C3-C4-N5-C6 131°; C4-N5-C6-O7 165°; C4-N5-C8-O9 -92°; N5-C8-O9-H18 -70°	0.00
2	C3-C4-N5-C6 114°; C4-N5-C6-O7 5°; C4-N5-C8-O9 85°; N5-C8-O9-H18 -58°	0.17
3	C3-C4-N5-C6 123°; C4-N5-C6-O7 4°; C4-N5-C8-O9 86°; N5-C8-O9-H18 -60°	0.26
4	C3-C4-N5-C6 116°; C4-N5-C6-O7 0°; C4-N5-C8-O9 -69°; N5-C8-O9-H18 -64°	2.59
5	C3-C4-N5-C6 -106°; C4-N5-C6-O7 171°; C4-N5-C8-O9 -105°; N5-C8-O9-H18 -67°; hydrogen bond O9-H···O7 2.23 Å	3.19

C=C/C=C(\CCl)C(=O)CN:

conformer	shape	energy above the lowest (kJ/mol)
1	C1-C2-C3-C4 -179°; C3-C4-C5-Cl6 -83°; C3-C4-C7-O8 -177°; C4-C7-C9-N10 179°; C7-C9-N10-H19 -59°	0.00
2	C1-C2-C3-C4 179°; C3-C4-C5-Cl6 83°; C3-C4-C7-O8 176°; C4-C7-C9-N10 -170°; C7-C9-N10-H19 -141°; hydrogen bond N10-H···O8 2.14 Å	4.55
3	C1-C2-C3-C4 179°; C3-C4-C5-Cl6 98°; C3-C4-C7-O8 -3°; C4-C7-C9-N10 174°; C7-C9-N10-H19 -70°	5.35
4	C1-C2-C3-C4 179°; C3-C4-C5-Cl6 84°; C3-C4-C7-O8 177°; C4-C7-C9-N10 -62°; C7-C9-N10-H19 -61°	10.01

COC(=O)c1cscn1:

conformer	shape	energy above the lowest (kJ/mol)
1	C1-O2-C3-O4 0°; O2-C3-C5-C6 180°	0.00
2	C1-O2-C3-O4 0°; O2-C3-C5-C6 0°	2.91
3	C1-O2-C3-O4 -165°; O2-C3-C5-C6 -158°	32.32

CC(C)(C)C/C=C/C[N+](=O)[O-]:

conformer	shape	energy above the lowest (kJ/mol)
1	C1-C2-C5-C6 62°; C2-C5-C6-C7 -113°; C6-C7-C8-N9 -111°; C7-C8-N9-O10 -80°	0.00
2	C1-C2-C5-C6 64°; C2-C5-C6-C7 -112°; C6-C7-C8-N9 116°; C7-C8-N9-O10 -109°	0.95
3	C1-C2-C5-C6 -180°; C2-C5-C6-C7 -115°; C6-C7-C8-N9 -1°; C7-C8-N9-O10 -87°	5.03
4	C1-C2-C5-C6 64°; C2-C5-C6-C7 -2°; C6-C7-C8-N9 -115°; C7-C8-N9-O10 -64°	14.82
5	C1-C2-C5-C6 -62°; C2-C5-C6-C7 0°; C6-C7-C8-N9 0°; C7-C8-N9-O10 -89°	21.66

CC(C)(C)C/C=C\C[N+](=O)[O-]:

conformer	shape	energy above the lowest (kJ/mol)
1	C1-C2-C5-C6 -59°; C2-C5-C6-C7 -109°; C6-C7-C8-N9 109°; C7-C8-N9-O10 -126°	0.00
2	C1-C2-C5-C6 58°; C2-C5-C6-C7 110°; C6-C7-C8-N9 -116°; C7-C8-N9-O10 113°	0.18
3	C1-C2-C5-C6 67°; C2-C5-C6-C7 -105°; C6-C7-C8-N9 -106°; C7-C8-N9-O10 102°	1.02

CS/C=C/S:

conformer	shape	energy above the lowest (kJ/mol)
1	C1-S2-C3-C4 -141°; C3-C4-S5-H11 -145°	0.00
2	C1-S2-C3-C4 131°; C3-C4-S5-H11 -2°	0.95